Conformers (computed, isolated molecules, atoms numbered as in the SMILES, hydrogens last, ±0.1 kcal/mol):

C=C[C@H]1CC[C@H]1COc1cc(OC)cs1

conformer	shape	ΔE (kcal/mol)
1	C1-C2-C3-C4 133°; C5-C6-C7-O8 45°; C6-C7-O8-C9 178°; C7-O8-C9-C10 0°; C10-C11-O12-C13 180°	0.00
2	C1-C2-C3-C4 4°; C5-C6-C7-O8 172°; C6-C7-O8-C9 -178°; C7-O8-C9-C10 -3°; C10-C11-O12-C13 179°	0.29
3	C1-C2-C3-C4 138°; C5-C6-C7-O8 -70°; C6-C7-O8-C9 178°; C7-O8-C9-C10 3°; C10-C11-O12-C13 180°	0.70
4	C1-C2-C3-C4 137°; C5-C6-C7-O8 41°; C6-C7-O8-C9 176°; C7-O8-C9-C10 4°; C10-C11-O12-C13 180°	1.02
5	C1-C2-C3-C4 142°; C5-C6-C7-O8 176°; C6-C7-O8-C9 -175°; C7-O8-C9-C10 174°; C10-C11-O12-C13 -180°	1.39

C=C[C@H]1CC[C@]2(Br)CC[C@H]2C1

conformer	shape	ΔE (kcal/mol)
1	C1-C2-C3-C4 118°; C2 on C3 equatorial; Br7 on C6 axial; C8 on C6 equatorial; C9 on C10 equatorial	0.00
2	C1-C2-C3-C4 -123°; C2 on C3 equatorial; Br7 on C6 axial; C8 on C6 equatorial; C9 on C10 equatorial	0.54
3	C1-C2-C3-C4 -4°; C2 on C3 equatorial; Br7 on C6 axial; C8 on C6 equatorial; C9 on C10 equatorial	0.70
4	C1-C2-C3-C4 116°	7.47

C=C[C@H]1CC[C@@]2(Br)CC[C@H]2C1

conformer	shape	ΔE (kcal/mol)
1	C1-C2-C3-C4 119°	0.00
2	C1-C2-C3-C4 -6°	0.27
3	C1-C2-C3-C4 117°	0.35
4	C1-C2-C3-C4 -122°	0.85
5	C1-C2-C3-C4 4°	1.14

C=C[C@H]1CC[C@@]2(Br)CC[C@@H]2C1

conformer	shape	ΔE (kcal/mol)
1	C1-C2-C3-C4 3°; C2 on C3 axial; Br7 on C6 axial; C8 on C6 equatorial; C9 on C10 equatorial	0.00
2	C1-C2-C3-C4 120°; C2 on C3 axial; Br7 on C6 axial; C8 on C6 equatorial; C9 on C10 equatorial	0.73
3	C1-C2-C3-C4 119°	3.16
4	C1-C2-C3-C4 -3°	3.75

C=C[C@H]1CC[C@]2(C#C[C@@H]3COC[C@@H](C#N)C3)CCNC[C@H]2O1

conformer	shape	ΔE (kcal/mol)
1	C1-C2-C3-C4 -120°	0.00
2	C1-C2-C3-C4 111°	0.31
3	C1-C2-C3-C4 114°	0.55
4	C1-C2-C3-C4 -120°	0.58
5	C1-C2-C3-C4 112°	0.79

C=C[C@H]1CC[C@]2(C)OC[C@@H]3[C@H](CC[C@@H]3Br)[C@@H]12

conformer	shape	ΔE (kcal/mol)
1	C1-C2-C3-C4 123°; C5 on C6 equatorial; C7 on C6 axial; C14 on C10 equatorial; C12 on C11 equatorial; C3 on C16 equatorial	0.00
2	C1-C2-C3-C4 15°; C5 on C6 equatorial; C7 on C6 axial; C14 on C10 equatorial; C12 on C11 equatorial; C3 on C16 equatorial	0.90
3	C1-C2-C3-C4 -117°; C5 on C6 equatorial; C7 on C6 axial; C14 on C10 equatorial; C12 on C11 equatorial; C3 on C16 equatorial	2.87